Tautomers (calculated, gas phase, 298.15 K, from a machine-learned potential, ±2 kJ/mol)

tautomer A: tautomer B | ΔH (A to B) (kJ/mol) | ΔG (A to B) (kJ/mol)
- N=C(O)C1CCC(CN)CC1: NCC1CCC(C(N)=O)CC1 | -48 | -51
- NCC1CCC(=C(N)O)CC1: NCC1CCC(C(N)=O)CC1 | -102 | -105
- NCC1CCC(=[N+]([O-])O)CC1: NCC1CCC([N+](=O)[O-])CC1 | -52 | -51
- OC(O)=C1CCC(Oc2ccccc2)CC1: O=C(O)C1CCC(Oc2ccccc2)CC1 | -108 | -105
- OC(O)=C1CCCCC1: carboxycyclohexane, O=C(O)C1CCCCC1 | -108 | -105
- OC(O)=CC1CCC(C(F)F)CC1: O=C(O)CC1CCC(C(F)F)CC1 | -109 | -106
- OCCC1CCC(C=C(O)O)CC1: O=C(O)CC1CCC(CCO)CC1 | -111 | -108